Conformers (computed, gas phase, atoms numbered as in the SMILES, hydrogens last, machine-learned potential, ±0.4 kJ/mol)

C=CCCCC(F)(F)F:

conformer	shape	relative energy (kJ/mol)
1	C1-C2-C3-C4 -119°; C2-C3-C4-C5 64°; C3-C4-C5-C6 178°; C4-C5-C6-F7 60°	0.00
2	C1-C2-C3-C4 -118°; C2-C3-C4-C5 -179°; C3-C4-C5-C6 -180°; C4-C5-C6-F7 180°	1.40
3	C1-C2-C3-C4 118°; C2-C3-C4-C5 -62°; C3-C4-C5-C6 -71°; C4-C5-C6-F7 -171°	3.11
4	C1-C2-C3-C4 111°; C2-C3-C4-C5 63°; C3-C4-C5-C6 177°; C4-C5-C6-F7 60°	3.80
5	C1-C2-C3-C4 11°; C2-C3-C4-C5 71°; C3-C4-C5-C6 -180°; C4-C5-C6-F7 -60°	3.84

C=CCCCC(F)F:

conformer	shape	relative energy (kJ/mol)
1	C1-C2-C3-C4 -118°; C2-C3-C4-C5 66°; C3-C4-C5-C6 180°; C4-C5-C6-F7 -63°	0.00
2	C1-C2-C3-C4 116°; C2-C3-C4-C5 179°; C3-C4-C5-C6 -180°; C4-C5-C6-F7 -63°	1.05
3	C1-C2-C3-C4 -122°; C2-C3-C4-C5 58°; C3-C4-C5-C6 58°; C4-C5-C6-F7 57°	1.18
4	C1-C2-C3-C4 1°; C2-C3-C4-C5 180°; C3-C4-C5-C6 -179°; C4-C5-C6-F7 -64°	1.65
5	C1-C2-C3-C4 -112°; C2-C3-C4-C5 -64°; C3-C4-C5-C6 -178°; C4-C5-C6-F7 63°	2.92

C=CCCCCC#N:

conformer	shape	relative energy (kJ/mol)
1	C1-C2-C3-C4 123°; C2-C3-C4-C5 -58°; C3-C4-C5-C6 -58°; C4-C5-C6-C7 -56°	0.00
2	C1-C2-C3-C4 119°; C2-C3-C4-C5 -64°; C3-C4-C5-C6 -179°; C4-C5-C6-C7 63°	0.76
3	C1-C2-C3-C4 119°; C2-C3-C4-C5 -65°; C3-C4-C5-C6 -179°; C4-C5-C6-C7 -62°	0.92
4	C1-C2-C3-C4 -117°; C2-C3-C4-C5 179°; C3-C4-C5-C6 180°; C4-C5-C6-C7 -63°	1.53
5	C1-C2-C3-C4 118°; C2-C3-C4-C5 177°; C3-C4-C5-C6 179°; C4-C5-C6-C7 -63°	2.15

C=CCCCCC=C:

conformer	shape	relative energy (kJ/mol)
1	C1-C2-C3-C4 121°; C2-C3-C4-C5 -60°; C3-C4-C5-C6 -60°; C4-C5-C6-C7 -60°; C5-C6-C7-C8 121°	0.00
2	C1-C2-C3-C4 118°; C2-C3-C4-C5 179°; C3-C4-C5-C6 180°; C4-C5-C6-C7 -179°; C5-C6-C7-C8 -118°	0.10
3	C1-C2-C3-C4 117°; C2-C3-C4-C5 180°; C3-C4-C5-C6 178°; C4-C5-C6-C7 66°; C5-C6-C7-C8 -119°	0.31
4	C1-C2-C3-C4 118°; C2-C3-C4-C5 179°; C3-C4-C5-C6 -178°; C4-C5-C6-C7 -66°; C5-C6-C7-C8 119°	0.54
5	C1-C2-C3-C4 0°; C2-C3-C4-C5 -180°; C3-C4-C5-C6 180°; C4-C5-C6-C7 178°; C5-C6-C7-C8 118°	1.03

C=CCCCCCO:

conformer	shape	relative energy (kJ/mol)
1	C1-C2-C3-C4 -119°; C2-C3-C4-C5 66°; C3-C4-C5-C6 178°; C4-C5-C6-C7 179°; C5-C6-C7-O8 63°	0.00
2	C1-C2-C3-C4 117°; C2-C3-C4-C5 179°; C3-C4-C5-C6 179°; C4-C5-C6-C7 -179°; C5-C6-C7-O8 61°	0.47
3	C1-C2-C3-C4 -118°; C2-C3-C4-C5 -179°; C3-C4-C5-C6 180°; C4-C5-C6-C7 180°; C5-C6-C7-O8 180°	0.64
4	C1-C2-C3-C4 121°; C2-C3-C4-C5 -60°; C3-C4-C5-C6 -62°; C4-C5-C6-C7 -176°; C5-C6-C7-O8 63°	0.66
5	C1-C2-C3-C4 118°; C2-C3-C4-C5 179°; C3-C4-C5-C6 180°; C4-C5-C6-C7 -179°; C5-C6-C7-O8 -178°	0.72

C=CCCCCO:

conformer	shape	relative energy (kJ/mol)
1	C1-C2-C3-C4 119°; C2-C3-C4-C5 -66°; C3-C4-C5-C6 -179°; C4-C5-C6-O7 63°; C5-C6-O7-H19 -178°	0.00
2	C1-C2-C3-C4 119°; C2-C3-C4-C5 -65°; C3-C4-C5-C6 -178°; C4-C5-C6-O7 61°; C5-C6-O7-H19 64°	0.77
3	C1-C2-C3-C4 -118°; C2-C3-C4-C5 -179°; C3-C4-C5-C6 179°; C4-C5-C6-O7 -62°; C5-C6-O7-H19 -65°	1.12
4	C1-C2-C3-C4 119°; C2-C3-C4-C5 179°; C3-C4-C5-C6 179°; C4-C5-C6-O7 -61°; C5-C6-O7-H19 -64°	1.46
5	C1-C2-C3-C4 120°; C2-C3-C4-C5 -65°; C3-C4-C5-C6 -176°; C4-C5-C6-O7 -65°; C5-C6-O7-H19 66°	1.81